Heats of reaction (computed, gas phase, 298.15 K, machine-learned potential, ±0.6 kcal/mol)

reaction: reaction enthalpy (kcal/mol) | ΔG (kcal/mol) | log10 K
CSC(=O)CCF + hydrogen peroxide (OO) ⇌ CS(=O)C(=O)CCF + water (O): -40.9 | -39.3 | 28.8
CSC(=O)CCF + chlorine (ClCl) ⇌ CSC(=O)CC(F)Cl + hydrogen chloride (Cl): -30.5 | -29.7 | 21.8